## Bond lengths and angles of c1onc2c1C[C@@H]1CC[C@@H](N[C@@H]3CCCCO3)[C@@H]21, computed (isolated molecules, atoms numbered as in the SMILES, hydrogens last)

bond     length (Å)
C1:O2    1.354
O2:N3    1.408
N3:C4    1.300
C4:C5    1.427
C5-C6    1.509
C6-C7    1.539
C7-C8    1.515
C8-C9    1.557
C9-C10   1.560
C10-N11  1.461
N11-C12  1.432
C12-C13  1.517
C13-C14  1.526
C14-C15  1.524
C15-C16  1.518
C16-O17  1.419
C10-C18  1.526
C5:C1    1.349
C18-C7   1.537
C18-C4   1.495
O17-C12  1.434

angle      value (degrees)
O2-C1-C5   110.0
C1-O2-N3   109.3
O2-N3-C4   104.2
N3-C4-C5   113.4
N3-C4-C18  138.0
C5-C4-C18  108.6
C4-C5-C6   111.1
C4-C5-C1   103.1
C6-C5-C1   145.7
C5-C6-C7   98.8
C6-C7-C8   127.2
C6-C7-C18  105.5
C8-C7-C18  101.6
C7-C8-C9   101.9